Calculated positions (Å) and forces (kJ/mol/Å, ±0.9), one bond to hydrogen stretched or pressed. Atoms in the order of the SMILES, hydrogens last

molecule,bond,relaxed length (Å),length (Å),"force on H, away from its neighbour (kJ/mol/Å)",energy above the relaxed shape (kJ/mol)
N#C[C@H](C[SiH3])Cc1ccccc1,C12–H25,1.083,0.997,371.1,14.8
O=C(O)[SiH2]CCF,C5–H11,1.093,1.312,-377.6,50.8

## N#C[C@H](C[SiH3])Cc1ccccc1

N1: at (-1.208, 1.612, -3.699); force (3.6, -3.0, 7.1)
C2: at (-0.760, 1.165, -2.730); force (-3.7, 3.6, -7.2)
C3: at (-0.231, 0.589, -1.488); force (2.2, -2.6, 0.2)
C4: at (-0.218, -0.944, -1.569); force (-2.4, 1.5, -0.9)
Si5: at (0.936, -1.672, -2.860); force (-1.3, -0.2, -1.0)
C6: at (-1.059, 1.115, -0.296); force (-0.5, 1.3, -1.3)
C7: at (-0.466, 0.697, 1.020); force (-0.7, -7.7, 9.3)
C8: at (-1.043, -0.318, 1.781); force (-2.2, -0.2, -1.1)
C9: at (-0.465, -0.724, 2.981); force (1.1, 2.4, -2.0)
C10: at (0.702, -0.119, 3.431); force (0.3, 0.2, -0.7)
C11: at (1.284, 0.898, 2.680); force (-5.0, -7.7, 4.1)
C12: at (0.702, 1.302, 1.486); force (-150.4, -261.7, 185.9)
H13: at (0.794, 0.953, -1.377); force (-1.1, -0.1, -0.5)
H14: at (0.086, -1.331, -0.593); force (0.9, -0.8, 1.3)
H15: at (-1.235, -1.304, -1.745); force (1.0, 0.7, 0.1)
H16: at (0.563, -1.230, -4.216); force (0.0, -0.3, 0.8)
H17: at (2.316, -1.231, -2.571); force (0.6, 0.6, -0.2)
H18: at (0.869, -3.143, -2.783); force (0.7, -0.1, 0.0)
H19: at (-2.078, 0.739, -0.390); force (-0.5, 0.4, 0.3)
H20: at (-1.106, 2.203, -0.357); force (-0.1, 0.4, -0.5)
H21: at (-1.953, -0.790, 1.435); force (0.9, 0.1, 0.4)
H22: at (-0.926, -1.510, 3.560); force (-0.4, -0.9, 0.7)
H23: at (1.154, -0.435, 4.360); force (0.2, -0.1, 1.5)
H24: at (2.188, 1.378, 3.027); force (0.7, 1.0, 0.3)
H25: at (1.119, 2.036, 0.956); force (155.9, 273.5, -196.5)

## O=C(O)[SiH2]CCF

O1: at (-0.340, 1.454, 1.494); force (-0.9, 0.3, 2.1)
C2: at (0.529, 1.507, 0.656); force (1.3, -0.2, -2.5)
O3: at (1.595, 2.327, 0.783); force (0.5, 0.1, 0.5)
Si4: at (0.507, 0.485, -0.963); force (-14.1, 10.7, 1.8)
C5: at (-0.838, -0.797, -0.770); force (-280.3, 158.5, 13.9)
C6: at (-0.688, -1.659, 0.465); force (-24.7, 5.2, 8.9)
F7: at (0.605, -2.182, 0.511); force (2.3, 3.1, -6.7)
H8: at (1.484, 2.800, 1.621); force (0.2, -0.1, -0.2)
H9: at (1.843, -0.082, -1.195); force (-0.3, -2.2, 0.5)
H10: at (0.171, 1.423, -2.050); force (1.2, -0.5, -0.3)
H11: at (-1.989, -0.170, -0.704); force (330.5, -181.8, -17.8)
H12: at (-0.862, -1.420, -1.666); force (-17.3, 6.3, -0.4)
H13: at (-1.373, -2.505, 0.457); force (1.0, 0.3, -0.5)
H14: at (-0.835, -1.076, 1.370); force (0.5, 0.2, 0.6)